Conformers (calculated, isolated molecules, atoms numbered as in the SMILES, hydrogens last, ±0.1 kcal/mol)

**CC#CC/C(=N\C)C1CCC1**

conformer,shape,energy above the lowest (kcal/mol)
1,C3-C4-C5-N6 -88°; C4-C5-C8-C9 73°,0.00
2,C3-C4-C5-N6 -88°; C4-C5-C8-C9 73°,0.01
3,C3-C4-C5-N6 87°; C4-C5-C8-C9 -75°,0.02
4,C3-C4-C5-N6 -81°; C4-C5-C8-C9 -172°,0.07
5,C3-C4-C5-N6 118°; C4-C5-C8-C9 -165°,0.76

**C#CCC[C@](N)(C#N)C(C)C**

conformer,shape,energy above the lowest (kcal/mol)
1,C2-C3-C4-C5 -68°; C3-C4-C5-N6 76°; C4-C5-N6-H17 -170°; C4-C5-C9-C10 -55°,0.00
2,C2-C3-C4-C5 -69°; C3-C4-C5-N6 73°; C4-C5-N6-H17 -169°; C4-C5-C9-C10 -172°,0.27
3,C2-C3-C4-C5 178°; C3-C4-C5-N6 66°; C4-C5-N6-H17 -176°; C4-C5-C9-C10 -56°,0.63
4,C2-C3-C4-C5 81°; C3-C4-C5-N6 175°; C4-C5-N6-H17 -174°; C4-C5-C9-C10 -58°,0.95
5,C2-C3-C4-C5 57°; C3-C4-C5-N6 38°; C4-C5-N6-H17 177°; C4-C5-C9-C10 58°,1.01

**C[Si](C)(C)/C(O)=C\C(=O)CCO**

conformer,shape,energy above the lowest (kcal/mol)
1,C1-Si2-C5-O6 0°; Si2-C5-O6-H22 0°; C5-C7-C8-O9 0°; C7-C8-C10-C11 -173°; C8-C10-C11-O12 -64°; hydrogen bond O12-H···O9 2.11 Å,0.00
2,C1-Si2-C5-O6 -116°; Si2-C5-O6-H22 -180°; C5-C7-C8-O9 0°; C7-C8-C10-C11 174°; C8-C10-C11-O12 64°; hydrogen bond O12-H···O9 2.12 Å,0.81
3,C1-Si2-C5-O6 113°; Si2-C5-O6-H22 0°; C5-C7-C8-O9 1°; C7-C8-C10-C11 -180°; C8-C10-C11-O12 -180°,2.80
4,C1-Si2-C5-O6 -113°; Si2-C5-O6-H22 0°; C5-C7-C8-O9 0°; C7-C8-C10-C11 -178°; C8-C10-C11-O12 -176°,3.39

**NC(=O)[C@H]1CC[C@H](NC(=O)[C@H]2CC[C@H]3NCCC[C@H]3C2)OCSC1**

conformer,shape,energy above the lowest (kcal/mol)
1,H25-N1-C2-O3 -2°; N1-C2-C4-C5 97°; C6-C7-N8-C9 165°; C7-N8-C9-O10 -6°; N8-C9-C11-C12 -15°,0.00
2,H25-N1-C2-O3 -177°; N1-C2-C4-C5 94°; C6-C7-N8-C9 166°; C7-N8-C9-O10 -8°; N8-C9-C11-C12 139°,0.17
3,H25-N1-C2-O3 -170°; N1-C2-C4-C5 -45°; C6-C7-N8-C9 83°; C7-N8-C9-O10 2°; N8-C9-C11-C12 113°,2.46
4,H25-N1-C2-O3 173°; N1-C2-C4-C5 75°; C6-C7-N8-C9 80°; C7-N8-C9-O10 -4°; N8-C9-C11-C12 125°,3.05

**NC(=O)[C@H]1CC[C@H](NC(=O)[C@H]2CC[C@H]3NCCC[C@@H]3C2)OCSC1**

conformer,shape,energy above the lowest (kcal/mol)
1,H25-N1-C2-O3 175°; N1-C2-C4-C5 91°; C6-C7-N8-C9 80°; C7-N8-C9-O10 -7°; N8-C9-C11-C12 -165°,0.00
2,H25-N1-C2-O3 -163°; N1-C2-C4-C5 -164°; C6-C7-N8-C9 79°; C7-N8-C9-O10 -4°; N8-C9-C11-C12 100°,0.07
3,H25-N1-C2-O3 8°; N1-C2-C4-C5 26°; C6-C7-N8-C9 159°; C7-N8-C9-O10 -11°; N8-C9-C11-C12 -34°,0.20
4,H25-N1-C2-O3 -175°; N1-C2-C4-C5 134°; C6-C7-N8-C9 73°; C7-N8-C9-O10 -6°; N8-C9-C11-C12 97°,1.79
5,H25-N1-C2-O3 -5°; N1-C2-C4-C5 119°; C6-C7-N8-C9 74°; C7-N8-C9-O10 -6°; N8-C9-C11-C12 -22°,2.61

**NC(=O)[C@H]1CC[C@H](NC(=O)[C@@H]2CC[C@H]3NCCC[C@@H]3C2)OCSC1**

conformer,shape,energy above the lowest (kcal/mol)
1,H25-N1-C2-O3 176°; N1-C2-C4-C5 -153°; C6-C7-N8-C9 166°; C7-N8-C9-O10 -9°; N8-C9-C11-C12 -98°; C9 on C11 equatorial; N15 on C14 equatorial; C18 on C19 equatorial; C13 on C14 equatorial; C20 on C19 equatorial,0.00
2,H25-N1-C2-O3 168°; N1-C2-C4-C5 5°; C6-C7-N8-C9 71°; C7-N8-C9-O10 -9°; N8-C9-C11-C12 -138°; C9 on C11 equatorial; N15 on C14 equatorial; C18 on C19 equatorial; C13 on C14 equatorial; C20 on C19 equatorial,4.18
3,H25-N1-C2-O3 12°; N1-C2-C4-C5 -36°; C6-C7-N8-C9 146°; C7-N8-C9-O10 5°; N8-C9-C11-C12 -135°; C9 on C11 equatorial; N15 on C14 equatorial; C18 on C19 equatorial; C13 on C14 equatorial; C20 on C19 equatorial; hydrogen bond N1-H···O21 1.99 Å,5.67
4,H25-N1-C2-O3 12°; N1-C2-C4-C5 -36°; C6-C7-N8-C9 145°; C7-N8-C9-O10 3°; N8-C9-C11-C12 -147°; C9 on C11 equatorial; N15 on C14 equatorial; C18 on C19 equatorial; C13 on C14 equatorial; C20 on C19 equatorial; hydrogen bond N1-H···O21 2.00 Å,5.74
5,H25-N1-C2-O3 153°; N1-C2-C4-C5 -37°; C6-C7-N8-C9 168°; C7-N8-C9-O10 177°; N8-C9-C11-C12 -133°; C9 on C11 equatorial; N15 on C14 equatorial; C18 on C19 equatorial; C13 on C14 equatorial; C20 on C19 equatorial; hydrogen bond N1-H···O21 2.00 Å,6.27